# Bonds broken and formed, calculated (isolated molecules, 298.15 K, bond dissociation enthalpies in kJ/mol, machine-learned potential, ±2 kJ/mol)

CS(=O)(=O)N1CCOC(C=O)C1 + bromine (BrBr) → CS(=O)(=O)N1CCOC(Br)C1 + O=CBr
Broken: C-C in CS(=O)(=O)N1CCOC(C=O)C1 336.1, Br-Br in bromine (BrBr) 192.5
Formed: C-Br in CS(=O)(=O)N1CCOC(Br)C1 284.5, C-Br in O=CBr 283.1
ΔH = 528.6 - 567.6 = -39.0 kJ/mol